Calculated positions (Å), relaxed molecules. Atoms in the order of the SMILES, hydrogens last

## N[C@](O)(CC(=O)O)C[C@@H]1CO1

Bonds of each atom but hydrogen, with their lengths:
N1: C2 1.451, H12 1.013, H13 1.014
C2: N1 1.451, O3 1.415, C4 1.533, C8 1.533
O3: C2 1.415, H14 0.967
C4: C2 1.533, C5 1.519, H15 1.091, H16 1.085
C5: C4 1.519, O6 1.202, O7 1.339
O6: C5 1.202
O7: C5 1.339, H17 0.983
C8: C2 1.533, C9 1.504, H18 1.090, H19 1.092
C9: C8 1.504, C10 1.460, O11 1.444, H20 1.083
C10: C9 1.460, O11 1.433, H21 1.082, H22 1.082
O11: C9 1.444, C10 1.433

Double bond: C5=O6

Angles: N1–C2–O3 108°, N1–C2–C4 108°, N1–C2–C8 109°, O3–C2–C4 109°, O3–C2–C8 110°, C4–C2–C8 112°, C2–C4–C5 114°, C4–C5–O6 123°, C4–C5–O7 116°, O6–C5–O7 122°, C2–C8–C9 112°, C8–C9–C10 122°, C8–C9–O11 115°, C10–C9–O11 59°, C9–C10–O11 60°, C9–O11–C10 61°

N1: at (-2.100, -0.281, -0.606)
C2: at (-0.680, -0.508, -0.410)
O3: at (-0.224, -1.377, -1.430)
C4: at (-0.496, -1.181, 0.955)
C5: at (-0.843, -0.295, 2.139)
O6: at (-0.130, -0.181, 3.100)
O7: at (-2.008, 0.359, 2.049)
C8: at (0.054, 0.835, -0.493)
C9: at (1.499, 0.712, -0.095)
C10: at (2.575, 1.178, -0.965)
O11: at (2.273, -0.220, -0.880)
H12: at (-2.247, 0.289, -1.431)
H13: at (-2.539, -1.176, -0.794)
H14: at (0.736, -1.282, -1.491)
H15: at (-1.135, -2.065, 0.978)
H16: at (0.531, -1.511, 1.074)
H17: at (-2.364, 0.220, 1.143)
H18: at (-0.432, 1.562, 0.158)
H19: at (-0.023, 1.188, -1.523)
H20: at (1.700, 0.639, 0.967)
H21: at (2.323, 1.640, -1.910)
H22: at (3.529, 1.452, -0.535)

## N#CC/N=C/C=C\c1cccs1

Bonds of each atom but hydrogen, with their lengths:
N1: C2 1.157
C2: N1 1.157, C3 1.472
C3: C2 1.472, N4 1.451, H13 1.091, H14 1.090
N4: C3 1.451, C5 1.279
C5: N4 1.279, C6 1.452, H15 1.091
C6: C5 1.452, C7 1.347, H16 1.082
C7: C6 1.347, C8 1.456, H17 1.083
C8: C7 1.456, C9 1.376, S12 1.726
C9: C8 1.376, C10 1.417, H18 1.079
C10: C9 1.417, C11 1.367, H19 1.078
C11: C10 1.367, S12 1.706, H20 1.077
S12: C8 1.726, C11 1.706

Double bonds: N4=C5, C6=C7
Triple bond: N1#C2
Aromatic bonds: C8:C9, C8:S12, C9:C10, C10:C11, C11:S12

Angles: N1–C2–C3 177°, C2–C3–N4 116°, C3–N4–C5 119°, N4–C5–C6 120°, C5–C6–C7 125°, C6–C7–C8 128°, C7–C8–C9 131°, C7–C8–S12 119°, C9–C8–S12 110°, C8–C9–C10 113°, C9–C10–C11 112°, C10–C11–S12 112°, C8–S12–C11 92°

N1: at (-2.841, -1.430, -1.146)
C2: at (-3.122, -0.502, -0.514)
C3: at (-3.399, 0.682, 0.315)
N4: at (-2.238, 1.381, 0.834)
C5: at (-1.073, 1.007, 0.461)
C6: at (0.100, 1.712, 0.946)
C7: at (1.376, 1.338, 0.731)
C8: at (1.846, 0.128, 0.071)
C9: at (1.295, -1.130, -0.008)
C10: at (2.094, -2.042, -0.742)
C11: at (3.247, -1.471, -1.204)
S12: at (3.366, 0.168, -0.746)
H13: at (-3.995, 1.385, -0.268)
H14: at (-4.015, 0.372, 1.159)
H15: at (-0.922, 0.183, -0.238)
H16: at (-0.097, 2.622, 1.497)
H17: at (2.153, 2.007, 1.081)
H18: at (0.369, -1.405, 0.472)
H19: at (1.828, -3.073, -0.913)
H20: at (4.027, -1.929, -1.788)

## C#C[C@H](C=C)OC/C=C\F

Bonds of each atom but hydrogen, with their lengths:
C1: C2 1.205, H11 1.062
C2: C1 1.205, C3 1.474
C3: C2 1.474, C4 1.503, O6 1.411, H12 1.098
C4: C3 1.503, C5 1.329, H13 1.083
C5: C4 1.329, H14 1.078, H15 1.080
O6: C3 1.411, C7 1.422
C7: O6 1.422, C8 1.496, H16 1.088, H17 1.091
C8: C7 1.496, C9 1.326, H18 1.081
C9: C8 1.326, F10 1.342, H19 1.079
F10: C9 1.342

Double bonds: C4=C5, C8=C9
Triple bond: C1#C2

Angles: C1–C2–C3 179°, C2–C3–C4 111°, C2–C3–O6 112°, C4–C3–O6 109°, C3–C4–C5 124°, C3–O6–C7 113°, O6–C7–C8 112°, C7–C8–C9 125°, C8–C9–F10 122°

C1: at (-2.898, 0.259, 0.479)
C2: at (-1.722, 0.022, 0.593)
C3: at (-0.283, -0.273, 0.718)
C4: at (0.056, -0.655, 2.132)
C5: at (0.997, -0.062, 2.859)
O6: at (0.508, 0.829, 0.329)
C7: at (0.427, 1.110, -1.063)
C8: at (1.161, 0.088, -1.873)
C9: at (0.605, -0.700, -2.783)
F10: at (-0.704, -0.638, -3.074)
H11: at (-3.934, 0.471, 0.383)
H12: at (-0.066, -1.130, 0.067)
H13: at (-0.535, -1.468, 2.534)
H14: at (1.577, 0.754, 2.459)
H15: at (1.195, -0.388, 3.869)
H16: at (0.892, 2.087, -1.181)
H17: at (-0.615, 1.181, -1.379)
H18: at (2.220, -0.040, -1.698)
H19: at (1.120, -1.444, -3.370)

## CN(Cc1ccncc1)C(=O)CCCl

Bonds of each atom but hydrogen, with their lengths:
C1: N2 1.448, H15 1.090, H16 1.083, H17 1.091
N2: C1 1.448, C3 1.455, C10 1.361
C3: N2 1.455, C4 1.507, H18 1.088, H19 1.091
C4: C3 1.507, C5 1.388, C9 1.394
C5: C4 1.388, C6 1.392, H20 1.083
C6: C5 1.392, N7 1.332, H21 1.082
N7: C6 1.332, C8 1.338
C8: N7 1.338, C9 1.387, H22 1.082
C9: C4 1.394, C8 1.387, H23 1.082
C10: N2 1.361, O11 1.225, C12 1.518
O11: C10 1.225
C12: C10 1.518, C13 1.513, H24 1.092, H25 1.091
C13: C12 1.513, Cl14 1.788, H26 1.084, H27 1.084
Cl14: C13 1.788

Double bond: C10=O11
Aromatic bonds: C4:C5, C4:C9, C5:C6, C6:N7, N7:C8, C8:C9

Angles: C1–N2–C3 116°, C1–N2–C10 125°, C3–N2–C10 118°, N2–C3–C4 112°, C3–C4–C5 122°, C3–C4–C9 121°, C5–C4–C9 118°, C4–C5–C6 119°, C5–C6–N7 124°, C6–N7–C8 117°, N7–C8–C9 124°, C4–C9–C8 119°, N2–C10–O11 122°, N2–C10–C12 118°, O11–C10–C12 121°, C10–C12–C13 110°, C12–C13–Cl14 110°

C1: at (-1.939, 0.396, -0.137)
N2: at (-0.887, -0.342, 0.531)
C3: at (-0.397, -1.521, -0.167)
C4: at (0.450, -1.163, -1.361)
C5: at (0.059, -1.476, -2.656)
C6: at (0.871, -1.096, -3.721)
N7: at (2.020, -0.437, -3.576)
C8: at (2.391, -0.143, -2.324)
C9: at (1.653, -0.478, -1.198)
C10: at (-0.197, 0.102, 1.617)
O11: at (0.786, -0.489, 2.046)
C12: at (-0.700, 1.360, 2.301)
C13: at (0.147, 1.658, 3.519)
Cl14: at (-0.462, 3.132, 4.327)
H15: at (-2.771, -0.275, -0.353)
H16: at (-2.306, 1.201, 0.488)
H17: at (-1.583, 0.817, -1.079)
H18: at (0.185, -2.100, 0.547)
H19: at (-1.258, -2.110, -0.486)
H20: at (-0.866, -2.007, -2.843)
H21: at (0.580, -1.328, -4.737)
H22: at (3.329, 0.387, -2.222)
H23: at (2.007, -0.223, -0.208)
H24: at (-0.660, 2.204, 1.610)
H25: at (-1.743, 1.241, 2.597)
H26: at (1.182, 1.838, 3.252)
H27: at (0.106, 0.852, 4.242)

## O=C(O)C(=O)CB(O)O

Bonds of each atom but hydrogen, with their lengths:
O1: C2 1.205
C2: O1 1.205, O3 1.320, C4 1.543
O3: C2 1.320, H10 0.974
C4: C2 1.543, O5 1.213, C6 1.483
O5: C4 1.213
C6: C4 1.483, B7 1.601, H11 1.094, H12 1.086
B7: C6 1.601, O8 1.352, O9 1.356
O8: B7 1.352, H13 0.966
O9: B7 1.356, H14 0.960

Double bonds: O1=C2, C4=O5

Angles: O1–C2–O3 124°, O1–C2–C4 123°, O3–C2–C4 113°, C2–C4–O5 116°, C2–C4–C6 118°, O5–C4–C6 126°, C4–C6–B7 114°, C6–B7–O8 123°, C6–B7–O9 117°, O8–B7–O9 120°

O1: at (1.541, -0.932, -1.094)
C2: at (0.947, -1.505, -0.216)
O3: at (1.375, -2.617, 0.352)
C4: at (-0.395, -1.013, 0.366)
O5: at (-0.830, -1.635, 1.312)
C6: at (-1.038, 0.163, -0.269)
B7: at (-0.256, 1.543, -0.055)
O8: at (1.017, 1.743, -0.463)
O9: at (-0.946, 2.546, 0.543)
H10: at (0.719, -2.834, 1.039)
H11: at (-1.053, -0.008, -1.349)
H12: at (-2.054, 0.245, 0.106)
H13: at (1.396, 0.958, -0.880)
H14: at (-0.422, 3.348, 0.605)

## CO/C(CS)=N\C[C@H]1CO1

Bonds of each atom but hydrogen, with their lengths:
C1: O2 1.422, H11 1.085, H12 1.090, H13 1.089
O2: C1 1.422, C3 1.352
C3: O2 1.352, C4 1.499, N6 1.270
C4: C3 1.499, S5 1.818, H14 1.088, H15 1.084
S5: C4 1.818, H16 1.337
N6: C3 1.270, C7 1.451
C7: N6 1.451, C8 1.511, H17 1.091, H18 1.092
C8: C7 1.511, C9 1.459, O10 1.426, H19 1.086
C9: C8 1.459, O10 1.436, H20 1.082, H21 1.082
O10: C8 1.426, C9 1.436

Double bond: C3=N6

Angles: C1–O2–C3 118°, O2–C3–C4 119°, O2–C3–N6 122°, C4–C3–N6 119°, C3–C4–S5 112°, C3–N6–C7 117°, N6–C7–C8 111°, C7–C8–C9 122°, C7–C8–O10 117°, C9–C8–O10 60°, C8–C9–O10 59°, C8–O10–C9 61°

C1: at (1.108, 1.292, -1.747)
O2: at (-0.001, 0.543, -1.265)
C3: at (0.241, -0.562, -0.525)
C4: at (1.518, -1.320, -0.730)
S5: at (1.599, -2.109, -2.366)
N6: at (-0.617, -1.028, 0.287)
C7: at (-1.813, -0.236, 0.503)
C8: at (-1.597, 0.787, 1.594)
C9: at (-0.617, 0.602, 2.659)
O10: at (-0.369, 1.512, 1.576)
H11: at (0.682, 2.144, -2.266)
H12: at (1.708, 0.709, -2.445)
H13: at (1.717, 1.646, -0.916)
H14: at (2.391, -0.672, -0.678)
H15: at (1.588, -2.069, 0.051)
H16: at (0.466, -2.805, -2.229)
H17: at (-2.612, -0.903, 0.830)
H18: at (-2.146, 0.279, -0.400)
H19: at (-2.465, 1.404, 1.805)
H20: at (-0.777, 1.074, 3.619)
H21: at (-0.001, -0.287, 2.645)